**Spider cut from copper, Cu40, computed**

Root-mean-square spreads of the atoms along three axes (Å): as cut 3.9 × 3.4 × 1.5, relaxed 2.8 × 2.1 × 1.6

Energy released: 26.7 eV, error not measured